**Reaction energies, computed (gas phase, 298.15 K, ±2 to 5 kJ/mol)**

reaction: heat of reaction (kJ/mol)
- C[Si](C)(C)C=CC1CC1 + chlorine, ClCl → C[Si](C)(C)C=CC1CC1Cl + hydrogen chloride, Cl: -120
- C[Si](C)(C)C=CC1CC1 + bromine, BrBr → C[Si](C)(C)C(Br)C(Br)C1CC1: -121
- C[Si](C)(C)C=CC1CC1 + hydrogen, [H][H] → CC(C)C=C[Si](C)(C)C: -158
- C[Si](C)(C)C=CC1CC1 + hydrogen bromide, Br → C[Si](C)(C)C(Br)CC1CC1: -70
- C[Si](C)(C)C=CC1CC1 + water, O → C[Si](C)(C)CC(O)C1CC1: -47
- C[Si](C)(C)C=CC1CC1 + hydrogen bromide, Br → C[Si](C)(C)CC(Br)C1CC1: -75
- C[Si](C)(C)C=CC1CC1 + 1,3-butadiene, C=CC=C → C[Si](C)(C)C1CC=CCC1C1CC1: -150
- C[Si](C)(C)C=CC1CC1 + chlorine, ClCl → C[Si](C)(C)C=CC1(Cl)CC1 + hydrogen chloride, Cl: -123
- FC(F)(F)ON=Cc1ccccc1 + chlorine, ClCl → FC(F)(F)ON=Cc1ccc(Cl)cc1 + hydrogen chloride, Cl: -121
- FC(F)(F)ON=Cc1ccccc1 + hydrogen, [H][H] → FC(F)(F)ONCc1ccccc1: -60
- FC(F)(F)ON=Cc1ccccc1 + chlorine, ClCl → FC(F)(F)ON=Cc1ccccc1Cl + hydrogen chloride, Cl: -117
- FC(F)(F)ON=Cc1ccccc1 + nitric acid, O[N+](=O)[O-] → O=[N+]([O-])c1cccc(C=NOC(F)(F)F)c1 + water, O: -122
- FC(F)(F)ON=Cc1ccccc1 + nitric acid, O[N+](=O)[O-] → O=[N+]([O-])c1ccc(C=NOC(F)(F)F)cc1 + water, O: -121
- FC(F)(F)ON=Cc1ccccc1 + methane, C → C=NOC(F)(F)F + toluene, Cc1ccccc1: 38
- CC(=O)c1cccc(NCF)c1 + chlorine, ClCl → CC(=O)c1cccc(NC(F)Cl)c1 + hydrogen chloride, Cl: -120
- CC(=O)c1cccc(NCF)c1 + methane, C → acetaldehyde, CC=O + Cc1cccc(NCF)c1: 44
- CC(=O)c1cccc(NCF)c1 + hydroxylamine, NO → CC(=NO)c1cccc(NCF)c1 + water, O: -41
- CC(=O)c1cccc(NCF)c1 + methylamine, CN → CN=C(C)c1cccc(NCF)c1 + water, O: 2
- CC(=O)c1cccc(NCF)c1 + chlorine, ClCl → O=C(CCl)c1cccc(NCF)c1 + hydrogen chloride, Cl: -99
- CC(=O)c1cccc(NCF)c1 + hydrogen cyanide, C#N → CC(O)(C#N)c1cccc(NCF)c1: -28
- CC(=O)c1cccc(NCF)c1 + methane, C → ethane, CC + O=Cc1cccc(NCF)c1: 36
- CC(=O)c1cccc(NCF)c1 + nitric acid, O[N+](=O)[O-] → CC(=O)c1cc(NCF)cc([N+](=O)[O-])c1 + water, O: -125
- CS(=O)(=O)CC=S + methane, C → C=S + CCS(C)(=O)=O: 25
- CS(=O)(=O)CC=S + chlorine, ClCl → CS(=O)(=O)C(Cl)C=S + hydrogen chloride, Cl: -96
- CS(=O)(=O)CC=S + methane, C → CC=S + dimethyl sulfone, CS(C)(=O)=O: 3
- CS(=O)(=O)CC=S + chlorine, ClCl → O=S(=O)(CCl)CC=S + hydrogen chloride, Cl: -94
- CN(C)CNC(=O)C(N)Br + chlorine, ClCl → CN(C)C(Cl)NC(=O)C(N)Br + hydrogen chloride, Cl: -125
- CN(C)CNC(=O)C(N)Br + methane, C → CC(=O)NCN(C)C + NCBr: 17
- CN(C)CNC(=O)C(N)Br + water, O → CN(C)CN + NC(Br)C(=O)O: 37
- CN(C)CNC(=O)C(N)Br + ammonia, N → CN(C)CNC(=O)C(N)N + hydrogen bromide, Br: 9
- CN(C)CNC(=O)C(N)Br + hydrogen chloride, Cl → CN(C)CNC(=O)C(N)Cl + hydrogen bromide, Br: 12
- CN(C)CNC(=O)C(N)Br + chlorine, ClCl → CN(C)CNC(=O)C(N)(Cl)Br + hydrogen chloride, Cl: -106
- CN(C)CNC(=O)C(N)Br + methane, C → CC(N)Br + CN(C)CNC=O: 28
- O=[N+]([O-])c1cccc2ncc(OC(F)(F)F)cc12 + chlorine, ClCl → O=[N+]([O-])c1ccc(Cl)c2ncc(OC(F)(F)F)cc12 + hydrogen chloride, Cl: -110
- O=[N+]([O-])c1cccc2ncc(OC(F)(F)F)cc12 + 3 hydrogen, [H][H] → Nc1cccc2ncc(OC(F)(F)F)cc12 + 2 water, O: -473
- O=[N+]([O-])c1cccc2ncc(OC(F)(F)F)cc12 + nitric acid, O[N+](=O)[O-] → O=[N+]([O-])c1ccc2ncc(OC(F)(F)F)cc2c1[N+](=O)[O-] + water, O: -85
- O=[N+]([O-])c1cccc2ncc(OC(F)(F)F)cc12 + nitric acid, O[N+](=O)[O-] → O=[N+]([O-])c1ccc([N+](=O)[O-])c2ncc(OC(F)(F)F)cc12 + water, O: -89
- O=[N+]([O-])c1cccc2ncc(OC(F)(F)F)cc12 + chlorine, ClCl → O=[N+]([O-])c1cc(Cl)cc2ncc(OC(F)(F)F)cc12 + hydrogen chloride, Cl: -115
- CC(=O)C(O)C(=O)OCC(C)C + chlorine, ClCl → CC(=O)C(O)C(=O)OC(Cl)C(C)C + hydrogen chloride, Cl: -124
- CC(=O)C(O)C(=O)OCC(C)C + water, O → CC(=O)C(O)C(=O)O + CC(C)CO: 12
- CC(=O)C(O)C(=O)OCC(C)C + chlorine, ClCl → CC(=O)C(O)C(=O)OCC(C)(C)Cl + hydrogen chloride, Cl: -135
- CC(=O)C(O)C(=O)OCC(C)C → CC(=O)C(=O)C(=O)OCC(C)C + hydrogen, [H][H]: 111
- CC(=O)C(O)C(=O)OCC(C)C + hydrogen, [H][H] → CC(C)COC(=O)C(O)C(C)O: -77
- CC(=O)C(O)C(=O)OCC(C)C + methane, C → isobutane, CC(C)C + COC(=O)C(O)C(C)=O: 24
- CC(=O)C(O)C(=O)OCC(C)C + hydrogen cyanide, C#N → CC(C)COC(=O)C(O)C(C)(O)C#N: -59
- CC(=O)C(O)C(=O)OCC(C)C + methanol, CO → COC(C)(O)C(O)C(=O)OCC(C)C: -48
- CC(CCOC1NC1P(C)C)c1ccccc1C(N)=O + nitric acid, O[N+](=O)[O-] → CC(CCOC1NC1P(C)C)c1cc([N+](=O)[O-])ccc1C(N)=O + water, O: -99
- CC(CCOC1NC1P(C)C)c1ccccc1C(N)=O + methane, C → CC(C)c1ccccc1C(N)=O + CCOC1NC1P(C)C: 25
- CC(CCOC1NC1P(C)C)c1ccccc1C(N)=O + chlorine, ClCl → CC(CCOC1NC1P(C)C)c1ccc(Cl)cc1C(N)=O + hydrogen chloride, Cl: -120
- CC(CCOC1NC1P(C)C)c1ccccc1C(N)=O + chlorine, ClCl → CP(C)C1NC1OCCC(CCl)c1ccccc1C(N)=O + hydrogen chloride, Cl: -115
- CC(CCOC1NC1P(C)C)c1ccccc1C(N)=O + methane, C → CCCCOC1NC1P(C)C + Cc1ccccc1C(N)=O: 31
- CC(CCOC1NC1P(C)C)c1ccccc1C(N)=O + water, O → CC(CCOC1NC1P(C)C)c1ccccc1C(=O)O + ammonia, N: 28
- CC(CCOC1NC1P(C)C)c1ccccc1C(N)=O + chlorine, ClCl → CC(CCOC1NC1P(C)C)c1c(Cl)cccc1C(N)=O + hydrogen chloride, Cl: -97
- CC(CCOC1NC1P(C)C)c1ccccc1C(N)=O + chlorine, ClCl → CP(C)C1NC1OCCC(C)(Cl)c1ccccc1C(N)=O + hydrogen chloride, Cl: -117